Calculated tautomers (isolated molecules, 298.15 K, ±0.4 kcal/mol)

tautomer A	tautomer B	ΔH (A to B) (kcal/mol)	ΔG (A to B) (kcal/mol)
CC(O)=C1C=C(Cc2ccccc2)N=N1	CC(=O)c1cc(Cc2ccccc2)n[nH]1	-22.4	-22.7
C=C(O)c1cc(Cc2ccccc2)n[nH]1	CC(=O)c1cc(Cc2ccccc2)n[nH]1	-13.2	-13.6
C=C(O)C1C=C(Cc2ccccc2)N=N1	CC(=O)c1cc(Cc2ccccc2)n[nH]1	-42.4	-42.8
CC(=O)c1cc(Cc2ccccc2)[nH]n1	CC(=O)c1cc(Cc2ccccc2)n[nH]1	-0.5	-0.4
C=C(O)c1cc(Cl)n[nH]1	CC(=O)c1cc(Cl)[nH]n1	-10.6	-11.2
CC(=O)c1cc(Cl)n[nH]1	CC(=O)c1cc(Cl)[nH]n1	1.9	1.8
CC(=O)C1C=C(Cl)N=N1	CC(=O)c1cc(Cl)[nH]n1	-29.8	-29.8
CC(O)=C1C=C(Cl)N=N1	CC(=O)c1cc(Cl)[nH]n1	-20.3	-20.9
CC(=O)c1cc(N(C)C)n[nH]1	CC(=O)c1cc(N(C)C)[nH]n1	2.7	2.5
CC(=O)C1C=C(N(C)C)N=N1	CC(=O)c1cc(N(C)C)[nH]n1	-25.6	-25.8
CC(O)=C1C=C(N(C)C)N=N1	CC(=O)c1cc(N(C)C)[nH]n1	-18.5	-19.2
C=C(O)c1cc(N(C)C)[nH]n1	CC(=O)c1cc(N(C)C)[nH]n1	-10.3	-11.1
C=C(O)C1C=C(O)N=N1	CC(=O)c1cc(O)n[nH]1	-42.6	-42.9
CC(O)=C1C=C(O)N=N1	CC(=O)c1cc(O)n[nH]1	-22.1	-22.6
CC(=O)c1cc(=O)[nH][nH]1	CC(=O)c1cc(O)n[nH]1	-9.1	-9.1
CC(O)=C1CC(=O)N=N1	CC(=O)c1cc(O)n[nH]1	-23.0	-23.2